Acidities, computed (gas phase, 298.15 K, machine-learned potential, ±0.5 kcal/mol):

FC(F)(F)CCCS:

ion formed,atom,deprotonation enthalpy (kcal/mol)
FC(F)(F)CCC[S-],S,346.0

COc1cncc(N)c1:

ion formed,atom,deprotonation enthalpy (kcal/mol)
COc1cncc([NH-])c1,N,360.7

CC(=O)Oc1ccc2cccc(S)c2c1:

ion formed,atom,deprotonation enthalpy (kcal/mol)
CC(=O)Oc1ccc2cccc([S-])c2c1,S,332.1
[CH2-]C(=O)Oc1ccc2cccc(S)c2c1,C,357.2

CC(=O)Oc1ccc2nc(C3CC3)[nH]c2c1:

ion formed,atom,deprotonation enthalpy (kcal/mol)
CC(=O)Oc1ccc2nc(C3CC3)[n-]c2c1,N,335.3
[CH2-]C(=O)Oc1ccc2nc(C3CC3)[nH]c2c1,C,362.1